Bonds broken and formed, computed (gas phase, 298.15 K, bond dissociation enthalpies in kcal/mol, machine-learned potential, ±0.6 kcal/mol)

COCCCC(=O)O + O (water) → COC(O)CCC(=O)O + [H][H] (hydrogen): ΔH 8.8 kcal/mol
  broken: C-H in COCCCC(=O)O 95.1, O-H in O (water) 118.6
  formed: C-O in COC(O)CCC(=O)O 100.8, H-H in [H][H] (hydrogen) 104.1

CC(=O)OCCc1cccc(C)c1 + Cl (hydrogen chloride) → Cc1cccc(Cl)c1 + CCOC(C)=O (ethyl acetate): ΔH 7.1 kcal/mol
  broken: C-C in CC(=O)OCCc1cccc(C)c1 104.0, Cl-H in Cl (hydrogen chloride) 103.0
  formed: C-Cl in Cc1cccc(Cl)c1 97.0, C-H in CCOC(C)=O (ethyl acetate) 102.9

COCC(=O)c1cccc(SC)c1 + Cl (hydrogen chloride) → COCC(=O)c1ccc(Cl)c(SC)c1 + [H][H] (hydrogen): ΔH 15.1 kcal/mol
  broken: C-H in COCC(=O)c1cccc(SC)c1 113.3, Cl-H in Cl (hydrogen chloride) 103.0
  formed: C-Cl in COCC(=O)c1ccc(Cl)c(SC)c1 97.1, H-H in [H][H] (hydrogen) 104.1

N#CC1COC(c2ccccc2)C1 + Cl (hydrogen chloride) → N#CC1COC(c2ccccc2Cl)C1 + [H][H] (hydrogen): ΔH 14.3 kcal/mol
  broken: C-H in N#CC1COC(c2ccccc2)C1 112.2, Cl-H in Cl (hydrogen chloride) 103.0
  formed: C-Cl in N#CC1COC(c2ccccc2Cl)C1 96.8, H-H in [H][H] (hydrogen) 104.1

C=C(CCl)COC=CCl + N (ammonia) → NC=CCl + C=C(CO)CCl: ΔH -3.7 kcal/mol
  broken: C-O in C=C(CCl)COC=CCl 99.2, N-H in N (ammonia) 107.2
  formed: C-N in NC=CCl 105.1, O-H in C=C(CO)CCl 105.0

SCNc1cccc(-c2ccccc2)c1 + F (hydrogen fluoride) → FCS + Nc1cccc(-c2ccccc2)c1: ΔH 8.1 kcal/mol
  broken: C-N in SCNc1cccc(-c2ccccc2)c1 68.5, F-H in F (hydrogen fluoride) 136.3
  formed: C-F in FCS 105.6, N-H in Nc1cccc(-c2ccccc2)c1 91.1